# Electron affinities of radicals, computed (gas phase, 298.15 K, from a machine-learned potential, ±1.8 kJ/mol)

radical: anion; electron affinity (kJ/mol)
[C]#Cc1ncon1: [C-]#Cc1ncon1; 363